Enthalpies of isomers of C17H31N3O4, calculated (gas phase, 298.15 K, machine-learned potential, ±1.4 kJ/mol)

| isomer | relative enthalpy (kJ/mol) |
| --- | --- |
| CCO[C@@H](OCc1nnno1)C(C)(C)OCCC[C@@H](C)C1CCC1 | 1 |
| CCO[C@@H](OCc1nnno1)C(C)(C)OCCC[C@H](C)C1CCC1 | 0 |